Relaxed molecules, calculated positions (pm). Atoms in the order of the SMILES, hydrogens last

atom x y z
C1 203.7 93.1 39.6
C2 72.4 116.2 34.4
C3 14.5 252.9 55.4
C4 -27.7 5.4 5.8
C5 16.9 -132.0 52.2
C6 -93.8 -232.8 39.0
O7 -208.8 -207.6 14.3
O8 -49.6 -358.1 60.8
C9 -55.2 0.6 -143.3
O10 -10.8 -81.7 -218.9
O11 -133.8 102.1 -183.8
H12 246.0 -5.1 24.2
H13 272.8 173.9 59.4
H14 93.0 326.2 72.2
H15 -52.3 253.0 141.7
H16 -44.6 283.5 -30.8
H17 -122.0 30.9 54.1
H18 47.6 -128.7 156.9
H19 101.8 -168.0 -5.5
H20 -126.4 -415.8 51.5
H21 -144.2 91.5 -279.3

Bonds of each atom but hydrogen, with their lengths:
C1: C2 133.4, H12 108.0, H13 108.1
C2: C1 133.4, C3 149.9, C4 152.0
C3: C2 149.9, H14 108.7, H15 109.1, H16 108.9
C4: C2 152.0, C5 151.7, C9 151.7, H17 109.0
C5: C4 151.7, C6 150.3, H18 109.2, H19 108.8
C6: C5 150.3, O7 120.3, O8 134.6
O7: C6 120.3
O8: C6 134.6, H20 96.5
C9: C4 151.7, O10 120.2, O11 134.6
O10: C9 120.2
O11: C9 134.6, H21 96.6

Double bonds: C1=C2, C6=O7, C9=O10

SMILES: C=C(C)[C@H](CC(=O)O)C(=O)O

---

atom x y z
O1 -176.8 21.5 128.2
C2 -185.9 80.9 22.9
C3 -89.5 90.8 -86.7
C4 30.4 30.7 -87.4
C5 89.8 -54.4 15.5
C6 239.9 -45.6 34.5
C7 181.2 -165.9 -30.8
O8 -297.0 151.8 -8.3
O9 -392.6 143.9 98.2
H10 -120.6 151.2 -170.6
H11 92.2 46.8 -175.3
H12 30.4 -72.9 103.4
H13 293.5 24.7 -27.5
H14 276.2 -54.4 135.6
H15 194.9 -177.4 -137.3
H16 177.1 -258.1 25.0
H17 -343.4 86.5 160.8

Bonds of each atom but hydrogen, with their lengths:
O1: C2 121.2
C2: O1 121.2, C3 146.3, O8 135.4
C3: C2 146.3, C4 134.1, H10 108.0
C4: C3 134.1, C5 146.1, H11 108.7
C5: C4 146.1, C6 151.6, C7 151.4, H12 107.7
C6: C5 151.6, C7 148.9, H13 108.0, H14 107.8
C7: C5 151.4, C6 148.9, H15 108.0, H16 107.8
O8: C2 135.4, O9 143.3
O9: O8 143.3, H17 98.2

Double bonds: O1=C2, C3=C4

SMILES: O=C(/C=C\C1CC1)OO